**Bond lengths and angles, calculated (gas phase, atoms numbered as in the SMILES, hydrogens last)**

**CS[C@@H]1C[C@H]([C@H](N)c2cc(S)c(P(C)C)c(S(C)(=O)=O)c2)CO1**

bond: length (Å)
C1-S2: 1.801
S2-C3: 1.824
C3-C4: 1.526
C4-C5: 1.542
C5-C6: 1.528
C6-N7: 1.462
C6-C8: 1.514
C8:C9: 1.383
C9:C10: 1.403
C10-S11: 1.771
C10:C12: 1.406
C12-P13: 1.854
P13-C14: 1.843
P13-C15: 1.832
C12:C16: 1.416
C16-S17: 1.791
S17-C18: 1.764
S17=O19: 1.436
S17=O20: 1.435
C16:C21: 1.385
C5-C22: 1.540
C22-O23: 1.429
O23-C3: 1.404
C21:C8: 1.394

angle: value (degrees)
C1-S2-C3: 98.4
S2-C3-C4: 108.6
S2-C3-O23: 113.2
C4-C3-O23: 105.2
C3-C4-C5: 103.4
C4-C5-C6: 114.2
C4-C5-C22: 103.7
C6-C5-C22: 111.0
C5-C6-N7: 107.9
C5-C6-C8: 111.8
N7-C6-C8: 114.2
C6-C8-C9: 121.1
C6-C8-C21: 120.9
C9-C8-C21: 118.0

**CS[C@@H]1C[C@@H](C)[C@@H](NN)[C@@](Cl)(C(F)(F)F)O1**

bond: length (Å)
C1-S2: 1.799
S2-C3: 1.809
C3-C4: 1.520
C4-C5: 1.524
C5-C6: 1.519
C5-C7: 1.535
C7-N8: 1.459
N8-N9: 1.426
C7-C10: 1.544
C10-Cl11: 1.814
C10-C12: 1.544
C12-F13: 1.329
C12-F14: 1.342
C12-F15: 1.326
C10-O16: 1.381
O16-C3: 1.439

angle: value (degrees)
C1-S2-C3: 98.9
S2-C3-C4: 109.3
S2-C3-O16: 113.6
C4-C3-O16: 112.7
C3-C4-C5: 111.4
C4-C5-C6: 111.7
C4-C5-C7: 108.1
C6-C5-C7: 111.5
C5-C7-N8: 109.9
C5-C7-C10: 107.6
N8-C7-C10: 113.7
C7-N8-N9: 112.5
C7-C10-Cl11: 108.0
C7-C10-C12: 114.7

**CS[C@@H]1C[C@@H](C)[C@H](NN)[C@@](Cl)(C(F)(F)F)O1**

bond: length (Å)
C1-S2: 1.799
S2-C3: 1.809
C3-C4: 1.513
C4-C5: 1.524
C5-C6: 1.521
C5-C7: 1.532
C7-N8: 1.451
N8-N9: 1.425
C7-C10: 1.548
C10-Cl11: 1.820
C10-C12: 1.544
C12-F13: 1.326
C12-F14: 1.332
C12-F15: 1.336
C10-O16: 1.378
O16-C3: 1.433

angle: value (degrees)
C1-S2-C3: 98.6
S2-C3-C4: 109.9
S2-C3-O16: 114.1
C4-C3-O16: 111.6
C3-C4-C5: 112.0
C4-C5-C6: 110.2
C4-C5-C7: 108.5
C6-C5-C7: 110.7
C5-C7-N8: 111.3
C5-C7-C10: 109.7
N8-C7-C10: 115.1
C7-N8-N9: 113.0
C7-C10-Cl11: 109.4
C7-C10-C12: 113.1

**CS[C@@H]1[C@@H](C(=O)O)[C@@H](SC)C[C@H]1C**

bond: length (Å)
C1-S2: 1.800
S2-C3: 1.803
C3-C4: 1.550
C4-C5: 1.506
C5=O6: 1.204
C5-O7: 1.349
C4-C8: 1.550
C8-S9: 1.800
S9-C10: 1.802
C8-C11: 1.523
C11-C12: 1.528
C12-C13: 1.518
C12-C3: 1.546

angle: value (degrees)
C1-S2-C3: 99.4
S2-C3-C4: 113.6
S2-C3-C12: 109.2
C4-C3-C12: 107.1
C3-C4-C5: 110.8
C3-C4-C8: 103.7
C5-C4-C8: 110.4
C4-C5-O6: 125.3
C4-C5-O7: 112.2
O6-C5-O7: 122.5
C4-C8-S9: 117.1
C4-C8-C11: 103.5
S9-C8-C11: 111.8
C8-S9-C10: 99.6